**Conformers, computed (isolated molecules, atoms numbered as in the SMILES, hydrogens last, ±0.4 kJ/mol)**

**NC(=O)c1ncncc1C(F)F**

conformer	shape	energy above the lowest (kJ/mol)
1	H13-N1-C2-O3 176°; N1-C2-C4-N5 7°; C8-C9-C10-F11 -102°	0.00
2	H13-N1-C2-O3 180°; N1-C2-C4-N5 -1°; C8-C9-C10-F11 119°	23.26

17
NC(=O)c1ncncc1C(F)F conformer 1, 0.00 kJ/mol
N -0.5368 -1.3182 -2.4043
C 0.2397 -0.4987 -1.6744
O 1.2257 0.0784 -2.0957
C -0.2144 -0.3479 -0.2403
N -1.2168 -1.1438 0.1433
C -1.6162 -1.0480 1.4077
N -1.1131 -0.2417 2.3387
C -0.1174 0.5502 1.9427
C 0.3830 0.5499 0.6427
C 1.4708 1.5191 0.2551
F 0.9234 2.5493 -0.4365
F 2.0156 2.0524 1.3837
H -1.2972 -1.8000 -1.9596
H -0.2809 -1.5005 -3.3563
H -2.4302 -1.6928 1.7088
H 0.3041 1.2107 2.6860
H 2.2609 1.0816 -0.3416

17
NC(=O)c1ncncc1C(F)F conformer 2, 23.26 kJ/mol
N -1.2683 0.2021 2.4978
C -0.9314 -0.5392 1.4219
O -1.2190 -1.7066 1.2700
C -0.1394 0.2331 0.3851
N 0.0945 1.5151 0.6755
C 0.7837 2.2363 -0.2054
N 1.2741 1.8101 -1.3638
C 1.0360 0.5291 -1.6418
C 0.3290 -0.3301 -0.8076
C 0.1669 -1.7462 -1.2950
F 0.7381 -2.6354 -0.4546
F -1.1308 -2.0775 -1.4643
H -0.9899 1.1644 2.5487
H -1.7925 -0.2363 3.2306
H 0.9605 3.2722 0.0493
H 1.4308 0.1636 -2.5825
H 0.6578 -1.8546 -2.2638

**NC(=O)c1ncncc1[C@H](O)c1ccc2onnc2c1**

conformer	shape	energy above the lowest (kJ/mol)
1	H21-N1-C2-O3 172°; N1-C2-C4-N5 15°; C8-C9-C10-O11 106°; C9-C10-O11-H26 74°; C9-C10-C12-C13 -72°; hydrogen bond O11-H···O3 1.90 Å	0.00
2	H21-N1-C2-O3 -5°; N1-C2-C4-N5 -16°; C8-C9-C10-O11 -117°; C9-C10-O11-H26 -65°; C9-C10-C12-C13 152°; hydrogen bond O11-H···O3 1.80 Å	0.52
3	H21-N1-C2-O3 -5°; N1-C2-C4-N5 -19°; C8-C9-C10-O11 -116°; C9-C10-O11-H26 -63°; C9-C10-C12-C13 -41°; hydrogen bond O11-H···O3 1.81 Å	1.54
4	H21-N1-C2-O3 -5°; N1-C2-C4-N5 -18°; C8-C9-C10-O11 -117°; C9-C10-O11-H26 -62°; C9-C10-C12-C13 -47°; hydrogen bond O11-H···O3 1.79 Å	1.55

**NC(=O)c1ncncc1C[C@H]1CC[C@H](Cl)C[C@H](Br)NC1**

conformer	shape	energy above the lowest (kJ/mol)
1	H21-N1-C2-O3 -177°; N1-C2-C4-N5 -5°; C8-C9-C10-C11 -79°; C9-C10-C11-C12 168°; hydrogen bond N19-H···O3 2.03 Å	0.00
2	H21-N1-C2-O3 -1°; N1-C2-C4-N5 -4°; C8-C9-C10-C11 -100°; C9-C10-C11-C12 63°	14.04
3	H21-N1-C2-O3 -177°; N1-C2-C4-N5 -2°; C8-C9-C10-C11 -104°; C9-C10-C11-C12 72°	14.51
4	H21-N1-C2-O3 -4°; N1-C2-C4-N5 -7°; C8-C9-C10-C11 88°; C9-C10-C11-C12 -61°	19.52

**NC(=O)c1ncncc1C[C@H]1CC[C@H](Cl)C[C@@H](Br)NC1**

conformer	shape	energy above the lowest (kJ/mol)
1	H21-N1-C2-O3 178°; N1-C2-C4-N5 2°; C8-C9-C10-C11 76°; C9-C10-C11-C12 69°	0.00
2	H21-N1-C2-O3 -179°; N1-C2-C4-N5 -1°; C8-C9-C10-C11 -80°; C9-C10-C11-C12 -180°	1.02
3	H21-N1-C2-O3 0°; N1-C2-C4-N5 0°; C8-C9-C10-C11 104°; C9-C10-C11-C12 165°	2.05
4	H21-N1-C2-O3 -177°; N1-C2-C4-N5 -5°; C8-C9-C10-C11 -101°; C9-C10-C11-C12 74°	2.07
5	H21-N1-C2-O3 -175°; N1-C2-C4-N5 -7°; C8-C9-C10-C11 12°; C9-C10-C11-C12 70°	9.57